Reaction enthalpies from bond strengths (computed, isolated molecules, 298.15 K, bond dissociation enthalpies in kJ/mol, ±2 kJ/mol)

C=CCC(=O)Nc1cccc(N)c1 + hydrogen sulfide (S) → NS + C=CCC(=O)Nc1ccccc1: ΔH 68.9 kJ/mol
  broken: N-C in C=CCC(=O)Nc1cccc(N)c1 437.9, S-H in hydrogen sulfide (S) 380.5
  formed: N-S in NS 278.6, C-H in C=CCC(=O)Nc1ccccc1 470.9

CCN=CCS + chlorine (ClCl) → SCCl + CCN=CCl: ΔH -86.7 kJ/mol
  broken: C-C in CCN=CCS 351.6, Cl-Cl in chlorine (ClCl) 242.0
  formed: C-Cl in SCCl 318.0, C-Cl in CCN=CCl 362.3

CCC1CCN(O)C1 + hydrogen bromide (Br) → ON1CCC(CCBr)C1 + hydrogen ([H][H]): ΔH 52.7 kJ/mol
  broken: C-H in CCC1CCN(O)C1 424.1, Br-H in hydrogen bromide (Br) 364.7
  formed: C-Br in ON1CCC(CCBr)C1 300.7, H-H in hydrogen ([H][H]) 435.4

CSC(O)C(=O)OCC(=O)O + hydrogen ([H][H]) → CSCO + O=COCC(=O)O: ΔH -6.7 kJ/mol
  broken: C-C in CSC(O)C(=O)OCC(=O)O 367.4, H-H in hydrogen ([H][H]) 435.4
  formed: C-H in CSCO 389.3, C-H in O=COCC(=O)O 420.2